## Effects of one substituent, calculated (gas phase, 298.15 K, from a machine-learned potential, ±0.5 kcal/mol)

### Bond dissociation enthalpy

substituent	molecule	product	bond dissociation enthalpy (kcal/mol)
chloro	CSCNC(=O)NCCl	CSCNC(=O)N[CH]Cl + [H]	95.8
cyano	CSCNC(=O)NCC#N	CSCNC(=O)N[CH]C#N + [H]	84.7
acetyl	CSCNC(=O)NCC(C)=O	CSCNC(=O)N[CH]C(C)=O + [H]	80.3
formyl	CSCNC(=O)NCC=O	CSCNC(=O)N[CH]C=O + [H]	77.5
hydroxy	CSCNC(=O)NCO	CSCNC(=O)N[CH]O + [H]	95.6
aminomethyl	CSCNC(=O)NCCN	CSCNC(=O)N[CH]CN + [H]	92.6
ethynyl	C#CCNC(=O)NCSC	C#C[CH]NC(=O)NCSC + [H]	83.1
fluoro	CSCNC(=O)NCF	CSCNC(=O)N[CH]F + [H]	99.3
H	CNC(=O)NCSC	[CH2]NC(=O)NCSC + [H]	94.0
methylsulfonyl	CSCNC(=O)NCS(C)(=O)=O	CSCNC(=O)N[CH]S(C)(=O)=O + [H]	93.4
trifluoromethyl	CSCNC(=O)NCC(F)(F)F	CSCNC(=O)N[CH]C(F)(F)F + [H]	94.9
methyl	CCNC(=O)NCSC	C[CH]NC(=O)NCSC + [H]	93.7
acetoxy	CSCNC(=O)NCOC(C)=O	CSCNC(=O)N[CH]OC(C)=O + [H]	100.2
cyclopropyl	CSCNC(=O)NCC1CC1	CSCNC(=O)N[CH]C1CC1 + [H]	93.2
methoxy	COCNC(=O)NCSC	CO[CH]NC(=O)NCSC + [H]	95.1
phenyl	CSCNC(=O)NCc1ccccc1	CSCNC(=O)N[CH]c1ccccc1 + [H]	83.3
carboxy	CSCNC(=O)NCC(=O)O	CSCNC(=O)N[CH]C(=O)O + [H]	83.2
methoxycarbonyl	COC(=O)CNC(=O)NCSC	COC(=O)[CH]NC(=O)NCSC + [H]	83.8
bromo	CSCNC(=O)NCBr	CSCNC(=O)N[CH]Br + [H]	96.8
acetamido	CSCNC(=O)NCNC(C)=O	CSCNC(=O)N[CH]NC(C)=O + [H]	94.7

### Deprotonation enthalpy

substituent	molecule	product	deprotonation enthalpy (kcal/mol)
methoxycarbonyl	COC(=O)CC(O)CC(=O)O	COC(=O)[CH-]C(O)CC(=O)O	350.2
carboxy	O=C(O)CC(O)CC(=O)O	O=C(O)[CH-]C(O)CC(=O)O	346.8
azidocarbonyl	[N-]=[N+]=NC(=O)CC(O)CC(=O)O	[N-]=[N+]=NC(=O)[CH-]C(O)CC(=O)O	336.9
cyano	N#CCC(O)CC(=O)O	N#C[CH-]C(O)CC(=O)O	353.0
methylsulfonyl	CS(=O)(=O)CC(O)CC(=O)O	CS(=O)(=O)[CH-]C(O)CC(=O)O	349.5
acetyl	CC(=O)CC(O)CC(=O)O	CC(=O)[CH-]C(O)CC(=O)O	341.2
nitro	O=C(O)CC(O)C[N+](=O)[O-]	O=C(O)CC(O)[CH-][N+](=O)[O-]	333.4
carbamoyl	NC(=O)CC(O)CC(=O)O	NC(=O)[CH-]C(O)CC(=O)O	351.7
formyl	O=CCC(O)CC(=O)O	O=C[CH-]C(O)CC(=O)O	338.6

### Proton affinity

substituent	molecule	product	proton affinity (kcal/mol)
acetyl	CC(=O)CNCCc1ccccc1	CC(=O)C[NH2+]CCc1ccccc1	231.9
fluoro	FCNCCc1ccccc1	FC[NH2+]CCc1ccccc1	215.3
nitro	O=[N+]([O-])CNCCc1ccccc1	O=[N+]([O-])C[NH2+]CCc1ccccc1	210.7
ethyl	CCCNCCc1ccccc1	CCC[NH2+]CCc1ccccc1	233.2
ethynyl	C#CCNCCc1ccccc1	C#CC[NH2+]CCc1ccccc1	226.6
carboxy	O=C(O)CNCCc1ccccc1	O=C(O)C[NH2+]CCc1ccccc1	227.8
chloro	ClCNCCc1ccccc1	ClC[NH2+]CCc1ccccc1	216.5
cyano	N#CCNCCc1ccccc1	N#CC[NH2+]CCc1ccccc1	214.4
mercapto	SCNCCc1ccccc1	SC[NH2+]CCc1ccccc1	224.9
methylsulfonyl	CS(=O)(=O)CNCCc1ccccc1	CS(=O)(=O)C[NH2+]CCc1ccccc1	220.8
methyl	CCNCCc1ccccc1	CC[NH2+]CCc1ccccc1	232.6
H	CNCCc1ccccc1	C[NH2+]CCc1ccccc1	229.5
dimethylamino	CN(C)CNCCc1ccccc1	CN(C)C[NH2+]CCc1ccccc1	231.8
acetoxy	CC(=O)OCNCCc1ccccc1	CC(=O)OC[NH2+]CCc1ccccc1	225.4
formyl	O=CCNCCc1ccccc1	O=CC[NH2+]CCc1ccccc1	227.8
vinyl	C=CCNCCc1ccccc1	C=CC[NH2+]CCc1ccccc1	231.3
carbamoyl	NC(=O)CNCCc1ccccc1	NC(=O)C[NH2+]CCc1ccccc1	230.7
amino	NCNCCc1ccccc1	NC[NH2+]CCc1ccccc1	232.7
methoxy	COCNCCc1ccccc1	COC[NH2+]CCc1ccccc1	227.0
bromo	BrCNCCc1ccccc1	BrC[NH2+]CCc1ccccc1	215.9